# Enthalpies of isomers (computed, isolated molecules, 298.15 K, ±0.3 kcal/mol)

## C5H6ClFO2

isomer: enthalpy above the lowest of these (kcal/mol)
- O=C(/C=C\CCl)OCF: 1.5
- O=C(/C=C/CCl)OCF: 0.0

## C17H19N3O4

- CCO[C@H]1CC[C@H](C(=O)Oc2cccnc2/C=C/c2ncc[nH]2)O1: 4.5
- CCO[C@H]1CC[C@H](C(=O)Oc2cccnc2/C=C\c2ncc[nH]2)O1: 3.5
- CCO[C@H]1CC[C@@H](C(=O)Oc2cccnc2/C=C\c2ncc[nH]2)O1: 3.3
- CCO[C@H]1CC[C@@H](C(=O)Oc2cccnc2/C=C/c2ncc[nH]2)O1: 0.0

## C12H12O2

- C=C/C=C(\C(=O)OC)c1ccccc1: 1.2
- C=C/C=C(/C(=O)OC)c1ccccc1: 0.0

## C14H25ClN2O4S

- CS(=O)(=O)[C@]1(Cl)CCCCC[C@H]1[C@@H](O)[C@H]1NCC[C@H]1C(N)=O: 6.8
- CS(=O)(=O)[C@]1(Cl)CCCCC[C@@H]1[C@H](O)[C@H]1NCC[C@H]1C(N)=O: 6.2
- CS(=O)(=O)[C@]1(Cl)CCCCC[C@H]1[C@H](O)[C@@H]1NCC[C@@H]1C(N)=O: 4.4
- CS(=O)(=O)[C@]1(Cl)CCCCC[C@H]1[C@H](O)[C@@H]1NCC[C@H]1C(N)=O: 0.0